# Bond lengths and angles (computed, isolated molecules, atoms numbered as in the SMILES, hydrogens last)

## C[C@@H](NO)C(=O)c1snnc1[C@@H](N)C#CCCO

bond: length (Å)
- C1-C2: 1.517
- C2-N3: 1.463
- N3-O4: 1.440
- C2-C5: 1.527
- C5=O6: 1.214
- C5-C7: 1.490
- C7:S8: 1.695
- S8:N9: 1.661
- N9:N10: 1.293
- N10:C11: 1.364
- C11-C12: 1.509
- C12-N13: 1.468
- C12-C14: 1.468
- C14#C15: 1.207
- C15-C16: 1.463
- C16-C17: 1.526
- C17-O18: 1.420
- C11:C7: 1.380

angle: value (degrees)
- C1-C2-N3: 108.4
- C1-C2-C5: 111.0
- N3-C2-C5: 108.9
- C2-N3-O4: 107.7
- C2-C5-O6: 120.4
- C2-C5-C7: 120.5
- O6-C5-C7: 118.8
- C5-C7-S8: 118.6
- C5-C7-C11: 134.5
- S8-C7-C11: 106.9
- C7-S8-N9: 93.6
- S8-N9-N10: 111.7
- N9-N10-C11: 113.9
- N10-C11-C12: 116.6

## C[C@@H](NO)C1CCCCC1

bond: length (Å)
- C1-C2: 1.518
- C2-N3: 1.466
- N3-O4: 1.440
- C2-C5: 1.532
- C5-C6: 1.528
- C6-C7: 1.526
- C7-C8: 1.525
- C8-C9: 1.525
- C9-C10: 1.526
- C10-C5: 1.529

angle: value (degrees)
- C1-C2-N3: 109.2
- C1-C2-C5: 114.6
- N3-C2-C5: 107.6
- C2-N3-O4: 107.8
- C2-C5-C6: 111.7
- C2-C5-C10: 114.2
- C6-C5-C10: 110.1
- C5-C6-C7: 111.3
- C6-C7-C8: 111.2
- C7-C8-C9: 111.0
- C8-C9-C10: 111.1
- C9-C10-C5: 110.9

## C[C@@H](NO)N[C@@]1(C)SCCN1C#N

bond: length (Å)
- C1-C2: 1.515
- C2-N3: 1.462
- N3-O4: 1.441
- C2-N5: 1.456
- N5-C6: 1.420
- C6-C7: 1.520
- C6-S8: 1.847
- S8-C9: 1.812
- C9-C10: 1.515
- C10-N11: 1.463
- N11-C12: 1.341
- C12#N13: 1.163
- N11-C6: 1.505

angle: value (degrees)
- C1-C2-N3: 109.9
- C1-C2-N5: 109.6
- N3-C2-N5: 114.7
- C2-N3-O4: 107.1
- C2-N5-C6: 119.6
- N5-C6-C7: 108.9
- N5-C6-S8: 110.2
- N5-C6-N11: 114.1
- C7-C6-S8: 110.2
- C7-C6-N11: 111.2
- S8-C6-N11: 102.1
- C6-S8-C9: 95.1
- S8-C9-C10: 104.8
- C9-C10-N11: 104.3

## C[C@@H](NO)O/C(=N\O)c1ccn[nH]1

bond: length (Å)
- C1-C2: 1.508
- C2-N3: 1.436
- N3-O4: 1.433
- C2-O5: 1.448
- O5-C6: 1.353
- C6=N7: 1.281
- N7-O8: 1.406
- C6-C9: 1.458
- C9:C10: 1.381
- C10:C11: 1.404
- C11:N12: 1.334
- N12:N13: 1.337
- N13:C9: 1.352

angle: value (degrees)
- C1-C2-N3: 108.4
- C1-C2-O5: 109.2
- N3-C2-O5: 109.1
- C2-N3-O4: 108.4
- C2-O5-C6: 118.5
- O5-C6-N7: 126.9
- O5-C6-C9: 115.0
- N7-C6-C9: 118.0
- C6-N7-O8: 111.6
- C6-C9-C10: 132.4
- C6-C9-N13: 121.2
- C10-C9-N13: 106.5
- C9-C10-C11: 104.2
- C10-C11-N12: 111.9

## C[C@@H](NO)O[C@]1([Si](C)(C)C)N[C@@H]([C@@H](C)c2ccccc2)SC[C@@H]1S

bond: length (Å)
- C1-C2: 1.512
- C2-N3: 1.450
- N3-O4: 1.434
- C2-O5: 1.416
- O5-C6: 1.453
- C6-Si7: 1.938
- Si7-C8: 1.871
- Si7-C9: 1.882
- Si7-C10: 1.866
- C6-N11: 1.444
- N11-C12: 1.454
- C12-C13: 1.533
- C13-C14: 1.527
- C13-C15: 1.514
- C15:C16: 1.394
- C16:C17: 1.392
- C17:C18: 1.389
- C18:C19: 1.392
- C19:C20: 1.390
- C12-S21: 1.811
- S21-C22: 1.809
- C22-C23: 1.521
- C23-S24: 1.828
- C23-C6: 1.538
- C20:C15: 1.398

angle: value (degrees)
- C1-C2-N3: 110.0
- C1-C2-O5: 106.9
- N3-C2-O5: 115.2
- C2-N3-O4: 109.1
- C2-O5-C6: 118.8
- O5-C6-Si7: 115.5
- O5-C6-N11: 113.9
- O5-C6-C23: 102.7
- Si7-C6-N11: 105.4
- Si7-C6-C23: 111.0
- N11-C6-C23: 108.2
- C6-Si7-C8: 113.4
- C6-Si7-C9: 107.3
- C6-Si7-C10: 108.2

## C[C@H](NO)O[C@@]1([Si](C)(C)C)N[C@H]([C@@H](C)c2ccccc2)SC[C@H]1S

bond: length (Å)
- C1-C2: 1.512
- C2-N3: 1.446
- N3-O4: 1.422
- C2-O5: 1.427
- O5-C6: 1.460
- C6-Si7: 1.942
- Si7-C8: 1.867
- Si7-C9: 1.880
- Si7-C10: 1.868
- C6-N11: 1.443
- N11-C12: 1.454
- C12-C13: 1.538
- C13-C14: 1.524
- C13-C15: 1.516
- C15:C16: 1.395
- C16:C17: 1.394
- C17:C18: 1.389
- C18:C19: 1.392
- C19:C20: 1.389
- C12-S21: 1.809
- S21-C22: 1.809
- C22-C23: 1.524
- C23-S24: 1.819
- C23-C6: 1.543
- C20:C15: 1.398

angle: value (degrees)
- C1-C2-N3: 110.2
- C1-C2-O5: 106.9
- N3-C2-O5: 112.9
- C2-N3-O4: 109.8
- C2-O5-C6: 119.0
- O5-C6-Si7: 116.9
- O5-C6-N11: 113.3
- O5-C6-C23: 103.0
- Si7-C6-N11: 104.4
- Si7-C6-C23: 111.0
- N11-C6-C23: 108.3
- C6-Si7-C8: 107.6
- C6-Si7-C9: 107.7
- C6-Si7-C10: 116.1